**Calculated geometry and vibrations of CS(=O)(=O)[C@@H]1CO[C@H](O)C1, C5H10O4S (gas phase, Å, at the energy minimum)**

20
CS(=O)(=O)[C@@H]1CO[C@H](O)C1
C 1.352 0.171 -0.468
H -0.171 0.219 3.468
S -0.785 -0.151 1.272
H 0.434 -1.757 0.109
O -1.815 -1.101 1.564
H 1.208 0.490 2.370
H 1.319 1.099 0.110
H 2.306 -0.322 -0.299
C -0.738 -0.651 -1.385
O -0.702 1.756 -1.797
H -1.795 -0.520 -1.164
H 0.694 -1.183 2.783
C -0.144 0.534 -2.147
O 1.240 0.451 -1.849
H -0.936 1.754 -0.858
H -0.618 -1.560 -1.969
H -0.225 0.446 -3.226
O -1.143 1.221 1.009
C 0.371 -0.161 2.605
C 0.147 -0.735 -0.127

Frequencies (harmonic, cm-1): 66, 131, 158, 190, 196, 248, 292, 323, 377, 418, 503, 519, 532, 577, 634, 740, 787, 811, 871, 938, 949, 970, 974, 1010, 1035, 1073, 1090, 1132, 1171, 1202, 1244, 1266, 1296, 1318, 1339, 1352, 1363, 1379, 1407, 1462, 1464, 1479, 1495, 1523, 3028, 3062, 3089, 3107, 3125, 3138, 3146, 3168, 3175, 3696
Zero-point energy: 101.6 kcal/mol
Entropy at 298.15 K (vibrations below 60 cm^-1 counted as 60): 402.8 J/(mol K)
Rotational constants (GHz): 2.186, 0.902, 0.844